# Computed deprotonation enthalpies of C=CCNC(=O)c1cccc(CO)c1 (gas phase, 298.15 K, machine-learned potential, ±2 kJ/mol)

ion formed,atom,deprotonation enthalpy (kJ/mol)
C=CC[N-]C(=O)c1cccc(CO)c1,N,1456.0
C=CCNC(=O)c1cccc(C[O-])c1,O,1513.0